Computed deprotonation enthalpy by substituent (gas phase, 298.15 K, machine-learned potential, ±0.03 eV)

substituent,molecule,product,deprotonation enthalpy (eV)
isopropyl,CC(C)c1cc(Cc2ccccc2)[nH]n1,CC(C)c1cc(Cc2ccccc2)[n-]n1,15.193
formyl,O=Cc1cc(Cc2ccccc2)[nH]n1,O=Cc1cc(Cc2ccccc2)[n-]n1,14.617
ethynyl,C#Cc1cc(Cc2ccccc2)[nH]n1,C#Cc1cc(Cc2ccccc2)[n-]n1,14.858
cyano,N#Cc1cc(Cc2ccccc2)[nH]n1,N#Cc1cc(Cc2ccccc2)[n-]n1,14.449
phenyl,c1ccc(Cc2cc(-c3ccccc3)n[nH]2)cc1,c1ccc(Cc2cc(-c3ccccc3)n[n-]2)cc1,14.920
acetoxy,CC(=O)Oc1cc(Cc2ccccc2)[nH]n1,CC(=O)Oc1cc(Cc2ccccc2)[n-]n1,14.787
acetyl,CC(=O)c1cc(Cc2ccccc2)[nH]n1,CC(=O)c1cc(Cc2ccccc2)[n-]n1,14.705
H,c1ccc(Cc2ccn[nH]2)cc1,c1ccc(Cc2ccn[n-]2)cc1,15.202